# Conformers (computed, gas phase, atoms numbered as in the SMILES, hydrogens last, from a machine-learned potential, ±0.4 kJ/mol)

## COC(=O)[C@@]1([Si](C)(C)C)C[C@@H]2CCCC[C@H]2[C@H]2CCO[C@H]21

{"conformer": "1", "shape": "C1-O2-C3-O4 -2°; O2-C3-C5-Si6 64°; C3-C5-Si6-C7 -82°; C3 on C5 axial; Si6 on C5 equatorial; C12 on C11 equatorial; C15 on C16 equatorial; C18 on C17 axial; O20 on C21 equatorial; C10 on C11 equatorial; C17 on C16 equatorial", "energy_above_the_lowest_kj_per_mol": 0.00}
{"conformer": "2", "shape": "C1-O2-C3-O4 0°; O2-C3-C5-Si6 -72°; C3-C5-Si6-C7 -156°; C3 on C5 axial; Si6 on C5 equatorial; C12 on C11 equatorial; C15 on C16 equatorial; C18 on C17 axial; O20 on C21 equatorial; C10 on C11 equatorial; C17 on C16 equatorial", "energy_above_the_lowest_kj_per_mol": 1.66}
{"conformer": "3", "shape": "C1-O2-C3-O4 -1°; O2-C3-C5-Si6 -102°; C3-C5-Si6-C7 45°; C3 on C5 axial; Si6 on C5 equatorial; C12 on C11 equatorial; C15 on C16 equatorial; C18 on C17 axial; O20 on C21 equatorial; C10 on C11 equatorial; C17 on C16 equatorial", "energy_above_the_lowest_kj_per_mol": 2.32}
{"conformer": "4", "shape": "C1-O2-C3-O4 3°; O2-C3-C5-Si6 -175°; C3-C5-Si6-C7 180°", "energy_above_the_lowest_kj_per_mol": 12.59}

## CC(=O)Nc1cnc2c(F)ccc(NC(=O)n3cnnc3)c2c1

{"conformer": "1", "shape": "C1-C2-N4-C5 -175°; C2-N4-C5-C6 174°; C12-C13-N14-C15 22°; C13-N14-C15-O16 -5°; N14-C15-N17-C18 -15°", "energy_above_the_lowest_kj_per_mol": 0.00}
{"conformer": "2", "shape": "C1-C2-N4-C5 -177°; C2-N4-C5-C6 173°; C12-C13-N14-C15 113°; C13-N14-C15-O16 2°; N14-C15-N17-C18 -15°", "energy_above_the_lowest_kj_per_mol": 7.06}
{"conformer": "3", "shape": "C1-C2-N4-C5 178°; C2-N4-C5-C6 177°; C12-C13-N14-C15 46°; C13-N14-C15-O16 -152°; N14-C15-N17-C18 25°", "energy_above_the_lowest_kj_per_mol": 9.46}
{"conformer": "4", "shape": "C1-C2-N4-C5 -178°; C2-N4-C5-C6 -15°; C12-C13-N14-C15 -116°; C13-N14-C15-O16 -6°; N14-C15-N17-C18 14°", "energy_above_the_lowest_kj_per_mol": 15.07}
{"conformer": "5", "shape": "C1-C2-N4-C5 -177°; C2-N4-C5-C6 10°; C12-C13-N14-C15 42°; C13-N14-C15-O16 1°; N14-C15-N17-C18 -1°", "energy_above_the_lowest_kj_per_mol": 19.09}

## O=C(Oc1nnnc2cnccc12)N1CSC[C@@H]2CCCO[C@@H]21

{"conformer": "1", "shape": "O1-C2-O3-C4 6°; C2-O3-C4-N5 -108°; O1-C2-N14-C15 -160°; C17 on C18 axial; N14 on C23 equatorial", "energy_above_the_lowest_kj_per_mol": 0.00}
{"conformer": "2", "shape": "O1-C2-O3-C4 84°; C2-O3-C4-N5 -1°; O1-C2-N14-C15 -2°; C17 on C18 axial; N14 on C23 equatorial", "energy_above_the_lowest_kj_per_mol": 26.31}
{"conformer": "3", "shape": "O1-C2-O3-C4 1°; C2-O3-C4-N5 114°; O1-C2-N14-C15 1°; C17 on C18 axial; N14 on C23 equatorial", "energy_above_the_lowest_kj_per_mol": 27.62}
{"conformer": "4", "shape": "O1-C2-O3-C4 115°; C2-O3-C4-N5 146°; O1-C2-N14-C15 -1°; C17 on C18 axial; N14 on C23 equatorial", "energy_above_the_lowest_kj_per_mol": 32.10}
{"conformer": "5", "shape": "O1-C2-O3-C4 7°; C2-O3-C4-N5 -98°; O1-C2-N14-C15 -160°", "energy_above_the_lowest_kj_per_mol": 32.76}

## O=C(Oc1nnnc2cnccc12)N1CSC[C@@H]2CCCO[C@H]21

{"conformer": "1", "shape": "O1-C2-O3-C4 1°; C2-O3-C4-N5 113°; O1-C2-N14-C15 -150°", "energy_above_the_lowest_kj_per_mol": 0.00}
{"conformer": "2", "shape": "O1-C2-O3-C4 -12°; C2-O3-C4-N5 110°; O1-C2-N14-C15 -3°", "energy_above_the_lowest_kj_per_mol": 0.02}
{"conformer": "3", "shape": "O1-C2-O3-C4 -4°; C2-O3-C4-N5 113°; O1-C2-N14-C15 -3°", "energy_above_the_lowest_kj_per_mol": 0.10}
{"conformer": "4", "shape": "O1-C2-O3-C4 -7°; C2-O3-C4-N5 107°; O1-C2-N14-C15 165°", "energy_above_the_lowest_kj_per_mol": 1.68}
{"conformer": "5", "shape": "O1-C2-O3-C4 -84°; C2-O3-C4-N5 -6°; O1-C2-N14-C15 -178°", "energy_above_the_lowest_kj_per_mol": 3.22}